Conformers (computed, isolated molecules, atoms numbered as in the SMILES, hydrogens last, ±0.004 eV)

C#Cc1cccc(C(=O)C[N+](=O)[O-])c1:

| conformer | shape | energy above the lowest (eV) |
| --- | --- | --- |
| 1 | C6-C7-C8-O9 1°; C7-C8-C10-N11 -180°; C8-C10-N11-O12 90° | 0.000 |
| 2 | C6-C7-C8-O9 178°; C7-C8-C10-N11 180°; C8-C10-N11-O12 90° | 0.013 |
| 3 | C6-C7-C8-O9 12°; C7-C8-C10-N11 58°; C8-C10-N11-O12 -137° | 0.013 |
| 4 | C6-C7-C8-O9 -165°; C7-C8-C10-N11 55°; C8-C10-N11-O12 -135° | 0.015 |
| 5 | C6-C7-C8-O9 -10°; C7-C8-C10-N11 94°; C8-C10-N11-O12 112° | 0.072 |

C=CCC(=O)c1cccc(C(C)C)c1:

| conformer | shape | energy above the lowest (eV) |
| --- | --- | --- |
| 1 | C1-C2-C3-C4 127°; C2-C3-C4-O5 4°; C3-C4-C6-C7 -3°; C9-C10-C11-C12 119° | 0.000 |
| 2 | C1-C2-C3-C4 -128°; C2-C3-C4-O5 -2°; C3-C4-C6-C7 2°; C9-C10-C11-C12 -59° | 0.004 |
| 3 | C1-C2-C3-C4 128°; C2-C3-C4-O5 100°; C3-C4-C6-C7 180°; C9-C10-C11-C12 116° | 0.005 |
| 4 | C1-C2-C3-C4 128°; C2-C3-C4-O5 5°; C3-C4-C6-C7 176°; C9-C10-C11-C12 -122° | 0.007 |
| 5 | C1-C2-C3-C4 126°; C2-C3-C4-O5 94°; C3-C4-C6-C7 3°; C9-C10-C11-C12 114° | 0.011 |

C=CCC(=O)c1cccc(CC)c1:

| conformer | shape | energy above the lowest (eV) |
| --- | --- | --- |
| 1 | C1-C2-C3-C4 128°; C2-C3-C4-O5 3°; C3-C4-C6-C7 -3°; C9-C10-C11-C12 -88° | 0.000 |
| 2 | C1-C2-C3-C4 -127°; C2-C3-C4-O5 -5°; C3-C4-C6-C7 4°; C9-C10-C11-C12 -99° | 0.002 |
| 3 | C1-C2-C3-C4 129°; C2-C3-C4-O5 5°; C3-C4-C6-C7 178°; C9-C10-C11-C12 93° | 0.006 |
| 4 | C1-C2-C3-C4 126°; C2-C3-C4-O5 97°; C3-C4-C6-C7 -178°; C9-C10-C11-C12 -101° | 0.009 |
| 5 | C1-C2-C3-C4 127°; C2-C3-C4-O5 94°; C3-C4-C6-C7 4°; C9-C10-C11-C12 -95° | 0.011 |